# Enthalpies of isomers of C14H15NO, calculated (isolated molecules, 298.15 K, ±1.1 kJ/mol)

isomer,ΔH relative to the lowest isomer listed (kJ/mol)
N#CC[C@@H]1C=CCC[C@@H]1Oc1ccccc1,3
N#CC[C@@H]1C=CCC[C@H]1Oc1ccccc1,0